# Computed reaction enthalpies from bond strengths (gas phase, 298.15 K, bond dissociation enthalpies in kJ/mol, from a machine-learned potential, ±2 kJ/mol)

C=CC(CC)N=C=O + ClCl -> Cl + C=CC(Cl)(CC)N=C=O: ΔH -127.7 kJ/mol
  broken: H-C in C=CC(CC)N=C=O 331.4, Cl-Cl in ClCl 242.0
  formed: H-Cl in Cl 431.1, C-Cl in C=CC(Cl)(CC)N=C=O 270.0

C=CC(N=C=O)NC(C)=O + [H][H] -> C=CC(N=C=O)NC=O + C: ΔH -24.2 kJ/mol
  broken: C-C in C=CC(N=C=O)NC(C)=O 375.5, H-H in [H][H] 435.4
  formed: C-H in C=CC(N=C=O)NC=O 397.1, C-H in C 438.0